**Bonds broken and formed (calculated, isolated molecules, 298.15 K, bond dissociation enthalpies in kJ/mol, from a machine-learned potential, ±2 kJ/mol)**

NC(=O)N1CCOC(O)C1 + methane, C → methanol, CO + NC(=O)N1CCOCC1
Broken: O-C in NC(=O)N1CCOC(O)C1 422.4, C-H in methane, C 438.0
Formed: O-C in methanol, CO 384.1, C-H in NC(=O)N1CCOCC1 405.4
ΔH = 860.4 - 789.5 = 70.9 kJ/mol